Conformers (computed, isolated molecules, atoms numbered as in the SMILES, hydrogens last, ±0.1 kcal/mol)

CC(=O)N/C=C/OS(C)(=O)=O:

conformer  shape                                                                     ΔE (kcal/mol)
1          C1-C2-N4-C5 175°; C2-N4-C5-C6 4°; C5-C6-O7-S8 78°; C6-O7-S8-C9 66°        0.00
2          C1-C2-N4-C5 -178°; C2-N4-C5-C6 -7°; C5-C6-O7-S8 -148°; C6-O7-S8-C9 75°    0.15
3          C1-C2-N4-C5 177°; C2-N4-C5-C6 -1°; C5-C6-O7-S8 88°; C6-O7-S8-C9 172°      0.87
4          C1-C2-N4-C5 179°; C2-N4-C5-C6 3°; C5-C6-O7-S8 -88°; C6-O7-S8-C9 -172°     0.89
5          C1-C2-N4-C5 -178°; C2-N4-C5-C6 179°; C5-C6-O7-S8 -179°; C6-O7-S8-C9 179°  1.35

CC(=O)N/C=C\OS(C)(=O)=O:

conformer  shape                                                                                                       ΔE (kcal/mol)
1          C1-C2-N4-C5 -176°; C2-N4-C5-C6 -175°; C5-C6-O7-S8 -83°; C6-O7-S8-C9 -165°; hydrogen bond N4-H···O10 2.08 Å  0.00
2          C1-C2-N4-C5 177°; C2-N4-C5-C6 176°; C5-C6-O7-S8 80°; C6-O7-S8-C9 60°; hydrogen bond N4-H···O11 2.10 Å       0.19
3          C1-C2-N4-C5 175°; C2-N4-C5-C6 180°; C5-C6-O7-S8 -145°; C6-O7-S8-C9 74°                                      0.37
4          C1-C2-N4-C5 178°; C2-N4-C5-C6 178°; C5-C6-O7-S8 -145°; C6-O7-S8-C9 74°                                      0.38

OCCc1n[nH]c(/C=N/O)n1:

conformer  shape                                                                                                                        ΔE (kcal/mol)
1          H12-O1-C2-C3 54°; O1-C2-C3-C4 -68°; C2-C3-C4-N5 -137°; N6-C7-C8-N9 1°; C8-N9-O10-H19 -180°; hydrogen bond O1-H···N11 2.08 Å  0.00
2          H12-O1-C2-C3 -64°; O1-C2-C3-C4 65°; C2-C3-C4-N5 -15°; N6-C7-C8-N9 -1°; C8-N9-O10-H19 179°; hydrogen bond O1-H···N5 2.14 Å    0.56
3          H12-O1-C2-C3 -68°; O1-C2-C3-C4 180°; C2-C3-C4-N5 105°; N6-C7-C8-N9 -1°; C8-N9-O10-H19 180°                                   2.91